Computed isomers (gas phase, 298.15 K)

**C11H11NO3Si (±0.03 eV)**

| isomer | ΔH relative to the lowest isomer listed (eV) |
| --- | --- |
| O=[N+]([O-])c1ccc(C[SiH2]c2ccco2)cc1 | 0.000 |
| O=[N+]([O-])c1ccc([SiH2]Cc2ccco2)cc1 | 0.059 |

**C18H21N3O2S (±0.015 eV)**

| isomer | ΔH relative to the lowest isomer listed (eV) |
| --- | --- |
| CO[C@H]1C[C@H]([C@H](NC(=O)c2ccccn2)c2cccnc2)CCS1 | 0.000 |
| CO[C@H]1C[C@@H]([C@H](NC(=O)c2ccccn2)c2cccnc2)CCS1 | 0.115 |
| CO[C@H]1C[C@@H]([C@@H](NC(=O)c2ccccn2)c2cccnc2)CCS1 | 0.123 |

**C12H25NO (±0.01 eV)**

| isomer | ΔH relative to the lowest isomer listed (eV) |
| --- | --- |
| CC(C)[C@H]1CCC[C@@H](C)N1CCCO | 0.000 |
| CC(C)[C@H]1CCC[C@H](C)N1CCCO | 0.054 |